**Computed conformers of CO[C@@H]1C[C@@H](C(C)C)C[C@H]2SCC[C@H]12 (gas phase, atoms numbered as in the SMILES, hydrogens last, ±0.004 eV)**

conformer,shape,energy above the lowest (eV)
1,C1-O2-C3-C4 -69°; C4-C5-C6-C7 -68°; O2 on C3 axial; C6 on C5 equatorial; S11 on C10 equatorial; C13 on C14 equatorial,0.000
2,C1-O2-C3-C4 -73°; C4-C5-C6-C7 68°; O2 on C3 axial; C6 on C5 equatorial; S11 on C10 equatorial; C13 on C14 equatorial,0.003
3,C1-O2-C3-C4 -71°; C4-C5-C6-C7 -58°; O2 on C3 axial; C6 on C5 equatorial; S11 on C10 equatorial; C13 on C14 equatorial,0.004
4,C1-O2-C3-C4 -133°; C4-C5-C6-C7 -169°; O2 on C3 axial; C6 on C5 equatorial; S11 on C10 equatorial; C13 on C14 equatorial,0.052
5,C1-O2-C3-C4 -132°; C4-C5-C6-C7 -68°; O2 on C3 axial; C6 on C5 equatorial; S11 on C10 equatorial; C13 on C14 equatorial,0.053